Computed geometry and vibrations (isolated molecules, Å, at the energy minimum)

CS(=O)(=O)/N=C\C=C\C(F)(F)F, C5H6F3NO2S

18
CS(=O)(=O)/N=C\C=C\C(F)(F)F C5H6F3NO2S
C 2.44 2.06 -1.73
S 1.35 1.35 -0.55
O 2.13 0.78 0.51
O 0.32 2.28 -0.25
N 0.72 0.11 -1.49
C -0.15 -0.67 -0.96
C -0.70 -0.65 0.39
C -1.61 -1.56 0.73
C -2.23 -1.63 2.09
F -1.99 -2.81 2.67
F -3.56 -1.50 2.01
F -1.79 -0.68 2.91
H 3.16 1.31 -2.03
H 2.92 2.89 -1.23
H 1.85 2.40 -2.58
H -0.53 -1.46 -1.61
H -0.37 0.10 1.09
H -1.95 -2.32 0.04

Vibrational wavenumbers, cm⁻¹: 27, 31, 70, 106, 138, 171, 218, 231, 273, 321, 336, 390, 412, 471, 501, 530, 560, 601, 661, 690, 707, 824, 853, 888, 970, 986, 990, 998, 1124, 1183, 1188, 1206, 1305, 1330, 1339, 1364, 1385, 1408, 1461, 1464, 1653, 1716, 3072, 3114, 3178, 3190, 3191, 3221
Zero-point energy: 3.226 eV
Entropy at 298.15 K (vibrations below 60 cm^-1 counted as 60): 460.9 J/(mol K)
Rotational constants (GHz): 2.184, 0.331, 0.322

CC(=O)C(=O)CB(O)O, C4H7BO4

16
CC(=O)C(=O)CB(O)O C4H7BO4
C -1.67 1.39 -1.65
C -0.69 0.43 -1.07
O -0.44 -0.65 -1.55
C 0.01 0.87 0.23
O -0.49 1.78 0.86
C 1.25 0.14 0.64
B 0.98 -1.31 1.25
O 0.35 -2.30 0.57
O 1.45 -1.55 2.50
H -2.48 1.55 -0.94
H -2.06 1.00 -2.59
H -1.20 2.36 -1.81
H 1.87 -0.01 -0.25
H 1.78 0.75 1.36
H 0.08 -2.00 -0.31
H 1.27 -2.45 2.78

Vibrational wavenumbers, cm⁻¹: 38, 81, 87, 119, 179, 222, 304, 342, 389, 446, 509, 540, 581, 639, 661, 740, 774, 819, 883, 966, 1027, 1039, 1084, 1113, 1176, 1206, 1319, 1367, 1402, 1451, 1463, 1466, 1471, 1753, 1758, 3046, 3058, 3130, 3142, 3176, 3722, 3850
Zero-point energy: 3.257 eV
Entropy at 298.15 K (vibrations below 60 cm^-1 counted as 60): 407.7 J/(mol K)
Rotational constants (GHz): 2.906, 1.076, 0.848

C=CC/C=C/C=N/c1ccc(F)cc1, C12H12FN

26
C=CC/C=C/C=N/c1ccc(F)cc1 C12H12FN
C -4.44 2.59 -0.39
C -3.86 1.60 -1.08
C -3.85 0.17 -0.64
C -2.48 -0.38 -0.35
C -1.36 0.35 -0.27
C -0.07 -0.27 0.01
N 1.00 0.43 0.08
C 2.21 -0.25 0.31
C 2.54 -1.46 -0.30
C 3.76 -2.07 -0.06
C 4.65 -1.45 0.80
F 5.84 -2.04 1.04
C 4.37 -0.24 1.41
C 3.15 0.37 1.14
H -4.42 3.60 -0.76
H -4.94 2.40 0.55
H -3.36 1.82 -2.01
H -4.48 0.05 0.25
H -4.30 -0.45 -1.41
H -2.42 -1.45 -0.18
H -1.36 1.42 -0.42
H -0.07 -1.35 0.18
H 1.84 -1.91 -1.00
H 4.04 -3.00 -0.54
H 5.10 0.21 2.06
H 2.90 1.32 1.59

Vibrational wavenumbers, cm⁻¹: 33, 44, 46, 77, 117, 151, 177, 218, 282, 310, 329, 391, 412, 424, 432, 483, 518, 532, 590, 646, 710, 727, 783, 798, 822, 855, 867, 907, 934, 943, 951, 973, 988, 1016, 1023, 1030, 1045, 1109, 1136, 1168, 1184, 1230, 1251, 1262, 1271, 1308, 1316, 1321, 1328, 1356, 1392, 1444, 1456, 1478, 1543, 1637, 1653, 1662, 1698, 1701, 3018, 3025, 3053, 3137, 3143, 3154, 3188, 3191, 3203, 3216, 3219, 3238
Zero-point energy: 5.658 eV
Entropy at 298.15 K (vibrations below 60 cm^-1 counted as 60): 481.6 J/(mol K)
Rotational constants (GHz): 2.947, 0.197, 0.188

C=CC/C=C\C=N/c1ccc(F)cc1, C12H12FN

26
C=CC/C=C\C=N/c1ccc(F)cc1 C12H12FN
C 0.31 2.28 3.44
C -0.52 3.06 2.75
C -0.75 2.99 1.26
C 0.23 2.11 0.55
C -0.02 0.95 -0.09
C -1.35 0.35 -0.22
N -1.63 -0.77 -0.78
C -0.59 -1.61 -1.24
C 0.29 -2.22 -0.35
C 1.26 -3.10 -0.82
C 1.34 -3.34 -2.18
F 2.29 -4.19 -2.64
C 0.47 -2.75 -3.08
C -0.51 -1.89 -2.60
H 0.90 1.50 2.96
H 0.41 2.39 4.51
H -1.09 3.81 3.27
H -0.66 4.00 0.86
H -1.78 2.68 1.08
H 1.26 2.45 0.57
H 0.80 0.43 -0.55
H -2.19 0.91 0.15
H 0.20 -2.02 0.71
H 1.95 -3.59 -0.15
H 0.56 -2.98 -4.13
H -1.21 -1.44 -3.28

Vibrational wavenumbers, cm⁻¹: 18, 26, 34, 69, 124, 167, 189, 220, 243, 350, 366, 414, 423, 432, 486, 518, 537, 577, 611, 643, 687, 725, 754, 788, 824, 850, 863, 907, 939, 949, 954, 962, 970, 999, 1021, 1025, 1031, 1090, 1108, 1142, 1169, 1214, 1236, 1261, 1280, 1302, 1317, 1327, 1344, 1396, 1441, 1451, 1460, 1484, 1540, 1637, 1648, 1658, 1691, 1692, 3027, 3082, 3142, 3149, 3150, 3160, 3188, 3192, 3200, 3215, 3217, 3243
Zero-point energy: 5.675 eV
Entropy at 298.15 K (vibrations below 60 cm^-1 counted as 60): 478.2 J/(mol K)
Rotational constants (GHz): 1.710, 0.267, 0.248

C=CC/C=C\C=N\c1ccc(F)cc1, C12H12FN

26
C=CC/C=C\C=N\c1ccc(F)cc1 C12H12FN
C 1.34 -3.49 -1.30
C 1.81 -2.56 -2.13
C 2.45 -1.26 -1.72
C 2.79 -1.19 -0.26
C 2.08 -0.57 0.70
C 0.83 0.13 0.48
N 0.22 0.68 1.46
C -1.02 1.30 1.21
C -1.30 2.50 1.87
C -2.51 3.15 1.67
C -3.45 2.57 0.82
F -4.62 3.19 0.64
C -3.22 1.36 0.19
C -2.00 0.73 0.38
H 1.40 -3.37 -0.22
H 0.89 -4.40 -1.67
H 1.73 -2.73 -3.20
H 3.36 -1.13 -2.30
H 1.79 -0.44 -2.01
H 3.68 -1.72 0.04
H 2.43 -0.59 1.72
H 0.42 0.16 -0.53
H -0.56 2.91 2.53
H -2.74 4.08 2.15
H -3.98 0.93 -0.44
H -1.81 -0.23 -0.08

Vibrational wavenumbers, cm⁻¹: 8, 33, 61, 77, 118, 166, 186, 226, 263, 310, 362, 394, 424, 428, 471, 518, 546, 565, 597, 628, 651, 729, 782, 793, 822, 854, 870, 901, 942, 951, 958, 973, 988, 1003, 1016, 1026, 1030, 1094, 1109, 1153, 1168, 1227, 1241, 1265, 1268, 1308, 1317, 1326, 1345, 1366, 1436, 1448, 1456, 1493, 1542, 1636, 1648, 1655, 1689, 1695, 3036, 3055, 3074, 3148, 3158, 3160, 3190, 3190, 3202, 3215, 3218, 3243
Zero-point energy: 5.669 eV
Entropy at 298.15 K (vibrations below 60 cm^-1 counted as 60): 479.1 J/(mol K)
Rotational constants (GHz): 1.652, 0.258, 0.233